Computed conformers of CCc1cccc(/C=C\CC(=O)O)c1 (isolated molecules, atoms numbered as in the SMILES, hydrogens last, ±0.1 kcal/mol)

conformer: shape | energy above the lowest (kcal/mol)
- 1: C1-C2-C3-C4 -113°; C6-C7-C8-C9 139°; C8-C9-C10-C11 106°; C9-C10-C11-O12 -106°; C10-C11-O13-H27 -178° | 0.00
- 2: C1-C2-C3-C4 82°; C6-C7-C8-C9 -40°; C8-C9-C10-C11 105°; C9-C10-C11-O12 -103°; C10-C11-O13-H27 -177° | 0.57
- 3: C1-C2-C3-C4 98°; C6-C7-C8-C9 -134°; C8-C9-C10-C11 -104°; C9-C10-C11-O12 13°; C10-C11-O13-H27 -178° | 0.82
- 4: C1-C2-C3-C4 90°; C6-C7-C8-C9 134°; C8-C9-C10-C11 105°; C9-C10-C11-O12 -20°; C10-C11-O13-H27 178° | 0.94
- 5: C1-C2-C3-C4 91°; C6-C7-C8-C9 38°; C8-C9-C10-C11 146°; C9-C10-C11-O12 6°; C10-C11-O13-H27 -179° | 0.95